**Proton affinities, computed (isolated molecules, 298.15 K, ±0.02 eV)**

**COC(=O)C1CN(N(C)C)CCO1**

ion formed,atom,proton affinity (eV)
COC(=O)C1C[NH+](N(C)C)CCO1,N,10.045
COC(=O)C1CN([NH+](C)C)CCO1,N,9.991
COC(=[OH+])C1CN(N(C)C)CCO1,O,9.075
COC(=O)C1CN(N(C)C)CC[OH+]1,O,8.837
C[OH+]C(=O)C1CN(N(C)C)CCO1,O,8.202

**CC(=O)OCOCC(F)(F)F**

ion formed,atom,proton affinity (eV)
CC(=[OH+])OCOCC(F)(F)F,O,8.526
CC(=O)[OH+]COCC(F)(F)F,O,7.824

**O=Cc1cccc(NC(=O)Cc2ccccc2)c1**

ion formed,atom,proton affinity (eV)
O=Cc1cccc(NC(=[OH+])Cc2ccccc2)c1,O,9.241
O=C(Cc1ccccc1)Nc1cccc(C=[OH+])c1,O,8.902

**C[Si](C)(C)N1C=CCC1**

ion formed,atom,proton affinity (eV)
C[Si](C)(C)[NH+]1C=CCC1,N,9.847

**[N-]=[N+]=NC(=O)c1ncccc1CN**

ion formed,atom,proton affinity (eV)
[N-]=[N+]=NC(=O)c1ncccc1C[NH3+],N,9.855
[N-]=[N+]=NC(=O)c1[nH+]cccc1CN,N,9.810

**NCc1ccc(F)o1**

ion formed,atom,proton affinity (eV)
[NH3+]Cc1ccc(F)o1,N,9.340

**CCc1cccc2cc(NC(C)=O)[nH]c12**

ion formed,atom,proton affinity (eV)
CCc1cccc2cc(NC(C)=[OH+])[nH]c12,O,9.123

**CC=CS(C)(=O)=O**

ion formed,atom,proton affinity (eV)
CC=CS(C)(=O)=[OH+],O,8.567

**CC(C)C=[O+][O-]**

ion formed,atom,proton affinity (eV)
CC(C)C=[OH+2][O-],O,6.357

**CC(=O)OC(C)C1CC1**

ion formed,atom,proton affinity (eV)
CC(=[OH+])OC(C)C1CC1,O,8.806
CC(=O)[OH+]C(C)C1CC1,O,8.124

**C#CCC[SiH2]N**

ion formed,atom,proton affinity (eV)
C#CCC[SiH2][NH3+],N,9.485